Bond lengths and angles (computed, gas phase, atoms numbered as in the SMILES, hydrogens last)

CC(C)(C)CC(=O)c1cccc(CO)c1:

bond: length (Å)
C1-C2: 1.529
C2-C3: 1.528
C2-C4: 1.528
C2-C5: 1.532
C5-C6: 1.514
C6=O7: 1.215
C6-C8: 1.500
C8:C9: 1.393
C9:C10: 1.393
C10:C11: 1.386
C11:C12: 1.398
C12-C13: 1.506
C13-O14: 1.420
C12:C15: 1.387
C15:C8: 1.398

angle: value (degrees)
C1-C2-C3: 108.7
C1-C2-C4: 108.7
C1-C2-C5: 106.8
C3-C2-C4: 110.3
C3-C2-C5: 111.0
C4-C2-C5: 111.2
C2-C5-C6: 118.0
C5-C6-O7: 122.8
C5-C6-C8: 117.5
O7-C6-C8: 119.7
C6-C8-C9: 122.8
C6-C8-C15: 117.9
C9-C8-C15: 119.2
C8-C9-C10: 120.1

N#CCCC(=O)/N=C\N:

bond: length (Å)
N1#C2: 1.156
C2-C3: 1.462
C3-C4: 1.523
C4-C5: 1.508
C5=O6: 1.228
C5-N7: 1.383
N7=C8: 1.302
C8-N9: 1.333

angle: value (degrees)
N1-C2-C3: 179.0
C2-C3-C4: 111.3
C3-C4-C5: 111.8
C4-C5-O6: 120.9
C4-C5-N7: 112.6
O6-C5-N7: 126.5
C5-N7-C8: 118.3
N7-C8-N9: 128.4

CC(=O)CS(=O)(=O)NCS:

bond: length (Å)
C1-C2: 1.497
C2=O3: 1.212
C2-C4: 1.518
C4-S5: 1.788
S5=O6: 1.424
S5=O7: 1.427
S5-N8: 1.626
N8-C9: 1.457
C9-S10: 1.802

angle: value (degrees)
C1-C2-O3: 123.6
C1-C2-C4: 117.1
O3-C2-C4: 119.3
C2-C4-S5: 109.5
C4-S5-O6: 106.5
C4-S5-O7: 106.5
C4-S5-N8: 106.6
O6-S5-O7: 122.2
O6-S5-N8: 107.6
O7-S5-N8: 106.5
S5-N8-C9: 119.0
N8-C9-S10: 111.3

OCCCOC(=S)Cc1cccs1:

bond: length (Å)
O1-C2: 1.423
C2-C3: 1.513
C3-C4: 1.515
C4-O5: 1.443
O5-C6: 1.324
C6=S7: 1.632
C6-C8: 1.512
C8-C9: 1.502
C9:C10: 1.369
C10:C11: 1.422
C11:C12: 1.366
C12:S13: 1.712
S13:C9: 1.718

angle: value (degrees)
O1-C2-C3: 107.9
C2-C3-C4: 112.7
C3-C4-O5: 110.7
C4-O5-C6: 119.8
O5-C6-S7: 127.0
O5-C6-C8: 109.1
S7-C6-C8: 123.9
C6-C8-C9: 109.9
C8-C9-C10: 127.3
C8-C9-S13: 121.7
C10-C9-S13: 110.9
C9-C10-C11: 112.9
C10-C11-C12: 112.4
C11-C12-S13: 111.5

C[S@](=O)C[C@H](O)CO:

bond: length (Å)
C1-S2: 1.790
S2=O3: 1.498
S2-C4: 1.803
C4-C5: 1.531
C5-O6: 1.410
C5-C7: 1.529
C7-O8: 1.412

angle: value (degrees)
C1-S2-O3: 105.2
C1-S2-C4: 96.1
O3-S2-C4: 106.7
S2-C4-C5: 113.9
C4-C5-O6: 110.5
C4-C5-C7: 115.2
O6-C5-C7: 109.7
C5-C7-O8: 111.3

C[S@](=O)C[C@@H](O)CO:

bond: length (Å)
C1-S2: 1.793
S2=O3: 1.497
S2-C4: 1.807
C4-C5: 1.531
C5-O6: 1.412
C5-C7: 1.527
C7-O8: 1.411

angle: value (degrees)
C1-S2-O3: 106.3
C1-S2-C4: 100.9
O3-S2-C4: 108.6
S2-C4-C5: 121.7
C4-C5-O6: 111.5
C4-C5-C7: 115.5
O6-C5-C7: 109.4
C5-C7-O8: 111.0